Bond strengths of OCc1cc(F)[nH]n1 (computed, gas phase, 298.15 K, machine-learned potential, ±1.9 kJ/mol)

| bond | radicals formed | bond dissociation enthalpy (kJ/mol) |
| --- | --- | --- |
| C-F | OCc1c[c][nH]n1 + [F] | 536 |
| C-H | OCc1[c]c(F)[nH]n1 + [H] | 511 |
| O-H | [O]Cc1cc(F)[nH]n1 + [H] | 444 |
| C-C | [CH2]O + Fc1c[c]n[nH]1 | 440 |
| N-H | OCC1=N[N]C(F)=C1 + [H] | 421 |
| C-O | [OH] + [CH2]c1cc(F)[nH]n1 | 350 |
| C-H | O[CH]c1cc(F)[nH]n1 + [H] | 348 |